Calculated conformers (gas phase, atoms numbered as in the SMILES, hydrogens last, from a machine-learned potential, ±0.4 kJ/mol)

CS(=O)(=O)C/N=C\CS:

| conformer | shape | ΔE (kJ/mol) |
| --- | --- | --- |
| 1 | C1-S2-C5-N6 56°; S2-C5-N6-C7 95°; N6-C7-C8-S9 -119°; C7-C8-S9-H18 68° | 0.00 |
| 2 | C1-S2-C5-N6 59°; S2-C5-N6-C7 86°; N6-C7-C8-S9 123°; C7-C8-S9-H18 -63° | 5.68 |
| 3 | C1-S2-C5-N6 57°; S2-C5-N6-C7 93°; N6-C7-C8-S9 82°; C7-C8-S9-H18 55° | 8.15 |
| 4 | C1-S2-C5-N6 58°; S2-C5-N6-C7 88°; N6-C7-C8-S9 116°; C7-C8-S9-H18 158° | 11.24 |
| 5 | C1-S2-C5-N6 -54°; S2-C5-N6-C7 -87°; N6-C7-C8-S9 122°; C7-C8-S9-H18 85° | 11.77 |

CS(=O)(=O)C/N=C/C[N+](=O)[O-]:

| conformer | shape | ΔE (kJ/mol) |
| --- | --- | --- |
| 1 | C1-S2-C5-N6 -62°; S2-C5-N6-C7 -98°; N6-C7-C8-N9 125°; C7-C8-N9-O10 179° | 0.00 |
| 2 | C1-S2-C5-N6 -62°; S2-C5-N6-C7 -101°; N6-C7-C8-N9 128°; C7-C8-N9-O10 38° | 0.65 |
| 3 | C1-S2-C5-N6 -60°; S2-C5-N6-C7 -103°; N6-C7-C8-N9 -135°; C7-C8-N9-O10 126° | 3.95 |
| 4 | C1-S2-C5-N6 55°; S2-C5-N6-C7 85°; N6-C7-C8-N9 113°; C7-C8-N9-O10 83° | 5.49 |

CS(=O)(=O)C/N=C\C[N+](=O)[O-]:

| conformer | shape | ΔE (kJ/mol) |
| --- | --- | --- |
| 1 | C1-S2-C5-N6 59°; S2-C5-N6-C7 83°; N6-C7-C8-N9 143°; C7-C8-N9-O10 -119° | 0.00 |
| 2 | C1-S2-C5-N6 57°; S2-C5-N6-C7 89°; N6-C7-C8-N9 99°; C7-C8-N9-O10 96° | 2.94 |
| 3 | C1-S2-C5-N6 179°; S2-C5-N6-C7 89°; N6-C7-C8-N9 94°; C7-C8-N9-O10 97° | 14.63 |

CSC/C=N/CC#N:

| conformer | shape | ΔE (kJ/mol) |
| --- | --- | --- |
| 1 | C1-S2-C3-C4 -68°; S2-C3-C4-N5 108°; C4-N5-C6-C7 116° | 0.00 |
| 2 | C1-S2-C3-C4 71°; S2-C3-C4-N5 -108°; C4-N5-C6-C7 121° | 2.06 |
| 3 | C1-S2-C3-C4 82°; S2-C3-C4-N5 121°; C4-N5-C6-C7 -120° | 10.12 |

CSC/C=N\CC#N:

| conformer | shape | ΔE (kJ/mol) |
| --- | --- | --- |
| 1 | C1-S2-C3-C4 -65°; S2-C3-C4-N5 133°; C4-N5-C6-C7 -75° | 0.00 |
| 2 | C1-S2-C3-C4 -67°; S2-C3-C4-N5 116°; C4-N5-C6-C7 68° | 1.32 |
| 3 | C1-S2-C3-C4 178°; S2-C3-C4-N5 86°; C4-N5-C6-C7 77° | 5.35 |
| 4 | C1-S2-C3-C4 65°; S2-C3-C4-N5 -115°; C4-N5-C6-C7 -180° | 5.43 |

CSC/C=N/CC(=O)O:

| conformer | shape | ΔE (kJ/mol) |
| --- | --- | --- |
| 1 | C1-S2-C3-C4 69°; S2-C3-C4-N5 -109°; C4-N5-C6-C7 -108°; N5-C6-C7-O8 22°; C6-C7-O9-H18 -177° | 0.00 |
| 2 | C1-S2-C3-C4 -70°; S2-C3-C4-N5 108°; C4-N5-C6-C7 -179°; N5-C6-C7-O8 179°; C6-C7-O9-H18 1°; hydrogen bond O9-H···N5 1.92 Å | 2.82 |
| 3 | C1-S2-C3-C4 69°; S2-C3-C4-N5 -110°; C4-N5-C6-C7 -120°; N5-C6-C7-O8 -142°; C6-C7-O9-H18 178° | 4.36 |
| 4 | C1-S2-C3-C4 -70°; S2-C3-C4-N5 109°; C4-N5-C6-C7 -101°; N5-C6-C7-O8 26°; C6-C7-O9-H18 -176° | 5.63 |
| 5 | C1-S2-C3-C4 69°; S2-C3-C4-N5 -109°; C4-N5-C6-C7 118°; N5-C6-C7-O8 133°; C6-C7-O9-H18 -179° | 7.46 |